Tautomeric equilibria (computed, isolated molecules, 298.15 K, machine-learned potential, ±1.7 kJ/mol)

| tautomer A | tautomer B | ΔH (A to B) (kJ/mol) | ΔG (A to B) (kJ/mol) |
| --- | --- | --- | --- |
| O=CC1CCCC1=O | O=CC1CCC=C1O | 44 | 44 |
| O=CC1CCCC1=O | O=C1CCCC1=CO | -10 | -6 |
| O=CC1CCCC1=O | OC=C1CCC=C1O | 61 | 61 |
| O=CC1CCCC1=O | O=CC1=C(O)CCC1 | -3 | 0 |
| C=CC1CCC(=O)CC1 | C=CC1CC=C(O)CC1 | 39 | 40 |
| C=CC1CCCCC1=O | C=CC1CCCC=C1O | 39 | 40 |
| C=CC1CCCCC1=O | C=CC1=C(O)CCCC1 | 20 | 20 |
| C=CC1CCCCC1=O | CC=C1CCCCC1=O | -14 | -16 |
| C=CC1CCCCC1=O | CC=C1CCCC=C1O | 17 | 16 |